Reaction thermochemistry (computed, gas phase, 298.15 K, from a machine-learned potential, ±0.7 kcal/mol):

{"reaction": "OB(O)c1cccnn1 + ClCl = OB(O)c1cc(Cl)cnn1 + Cl", "reaction_enthalpy_kcal_per_mol": -36.8}
{"reaction": "OB(O)c1cccnn1 + ClCl = OB(O)c1nnccc1Cl + Cl", "reaction_enthalpy_kcal_per_mol": -29.5}
{"reaction": "OB(O)c1cccnn1 + O[N+](=O)[O-] = O=[N+]([O-])c1cnnc(B(O)O)c1 + O", "reaction_enthalpy_kcal_per_mol": -26.6}
{"reaction": "OB(O)c1cccnn1 + O[N+](=O)[O-] = O=[N+]([O-])c1ccnnc1B(O)O + O", "reaction_enthalpy_kcal_per_mol": -29.8}